Computed bond lengths and angles (isolated molecules, atoms numbered as in the SMILES, hydrogens last)

C[C@@H]1CC[C@H]1NC(=O)Nc1nc(S(C)(=O)=O)n[nH]1:

{"bond": "C1-C2", "length_angstrom": 1.510}
{"bond": "C2-C3", "length_angstrom": 1.547}
{"bond": "C3-C4", "length_angstrom": 1.546}
{"bond": "C4-C5", "length_angstrom": 1.534}
{"bond": "C5-N6", "length_angstrom": 1.443}
{"bond": "N6-C7", "length_angstrom": 1.356}
{"bond": "C7=O8", "length_angstrom": 1.221}
{"bond": "C7-N9", "length_angstrom": 1.384}
{"bond": "N9-C10", "length_angstrom": 1.373}
{"bond": "C10:N11", "length_angstrom": 1.318}
{"bond": "N11:C12", "length_angstrom": 1.357}
{"bond": "C12-S13", "length_angstrom": 1.769}
{"bond": "S13-C14", "length_angstrom": 1.760}
{"bond": "S13=O15", "length_angstrom": 1.430}
{"bond": "S13=O16", "length_angstrom": 1.429}
{"bond": "C12:N17", "length_angstrom": 1.316}
{"bond": "N17:N18", "length_angstrom": 1.359}
{"bond": "C5-C2", "length_angstrom": 1.545}
{"bond": "N18:C10", "length_angstrom": 1.340}

{"angle": "C1-C2-C3", "value_degrees": 119.9}
{"angle": "C1-C2-C5", "value_degrees": 118.8}
{"angle": "C3-C2-C5", "value_degrees": 87.0}
{"angle": "C2-C3-C4", "value_degrees": 88.5}
{"angle": "C3-C4-C5", "value_degrees": 87.4}
{"angle": "C4-C5-N6", "value_degrees": 117.2}
{"angle": "C4-C5-C2", "value_degrees": 88.9}
{"angle": "N6-C5-C2", "value_degrees": 120.5}
{"angle": "C5-N6-C7", "value_degrees": 120.8}
{"angle": "N6-C7-O8", "value_degrees": 123.9}
{"angle": "N6-C7-N9", "value_degrees": 114.5}
{"angle": "O8-C7-N9", "value_degrees": 121.6}
{"angle": "C7-N9-C10", "value_degrees": 123.2}
{"angle": "N9-C10-N11", "value_degrees": 123.6}

C=C[C@@H](S/C=C/[SiH3])c1ccco1:

{"bond": "C1=C2", "length_angstrom": 1.330}
{"bond": "C2-C3", "length_angstrom": 1.506}
{"bond": "C3-S4", "length_angstrom": 1.827}
{"bond": "S4-C5", "length_angstrom": 1.746}
{"bond": "C5=C6", "length_angstrom": 1.342}
{"bond": "C6-Si7", "length_angstrom": 1.848}
{"bond": "C3-C8", "length_angstrom": 1.487}
{"bond": "C8:C9", "length_angstrom": 1.359}
{"bond": "C9:C10", "length_angstrom": 1.433}
{"bond": "C10:C11", "length_angstrom": 1.354}
{"bond": "C11:O12", "length_angstrom": 1.360}
{"bond": "O12:C8", "length_angstrom": 1.360}

{"angle": "C1-C2-C3", "value_degrees": 126.5}
{"angle": "C2-C3-S4", "value_degrees": 115.0}
{"angle": "C2-C3-C8", "value_degrees": 110.7}
{"angle": "S4-C3-C8", "value_degrees": 112.0}
{"angle": "C3-S4-C5", "value_degrees": 101.3}
{"angle": "S4-C5-C6", "value_degrees": 123.6}
{"angle": "C5-C6-Si7", "value_degrees": 121.2}
{"angle": "C3-C8-C9", "value_degrees": 132.8}
{"angle": "C3-C8-O12", "value_degrees": 116.9}
{"angle": "C9-C8-O12", "value_degrees": 110.2}
{"angle": "C8-C9-C10", "value_degrees": 106.2}
{"angle": "C9-C10-C11", "value_degrees": 105.9}
{"angle": "C10-C11-O12", "value_degrees": 110.7}
{"angle": "C11-O12-C8", "value_degrees": 106.9}

O=C(Nc1ccc2c(c1)CCCCCC2)c1cnncn1:

{"bond": "O1=C2", "length_angstrom": 1.219}
{"bond": "C2-N3", "length_angstrom": 1.350}
{"bond": "N3-C4", "length_angstrom": 1.407}
{"bond": "C4:C5", "length_angstrom": 1.394}
{"bond": "C5:C6", "length_angstrom": 1.384}
{"bond": "C6:C7", "length_angstrom": 1.396}
{"bond": "C7:C8", "length_angstrom": 1.400}
{"bond": "C8:C9", "length_angstrom": 1.397}
{"bond": "C8-C10", "length_angstrom": 1.509}
{"bond": "C10-C11", "length_angstrom": 1.534}
{"bond": "C11-C12", "length_angstrom": 1.529}
{"bond": "C12-C13", "length_angstrom": 1.537}
{"bond": "C13-C14", "length_angstrom": 1.526}
{"bond": "C14-C15", "length_angstrom": 1.533}
{"bond": "C2-C16", "length_angstrom": 1.507}
{"bond": "C16:C17", "length_angstrom": 1.396}
{"bond": "C17:N18", "length_angstrom": 1.327}
{"bond": "N18:N19", "length_angstrom": 1.335}
{"bond": "N19:C20", "length_angstrom": 1.327}
{"bond": "C20:N21", "length_angstrom": 1.338}
{"bond": "C9:C4", "length_angstrom": 1.392}
{"bond": "N21:C16", "length_angstrom": 1.323}
{"bond": "C15-C7", "length_angstrom": 1.502}

{"angle": "O1-C2-N3", "value_degrees": 127.3}
{"angle": "O1-C2-C16", "value_degrees": 120.0}
{"angle": "N3-C2-C16", "value_degrees": 112.7}
{"angle": "C2-N3-C4", "value_degrees": 128.6}
{"angle": "N3-C4-C5", "value_degrees": 117.2}
{"angle": "N3-C4-C9", "value_degrees": 123.1}
{"angle": "C5-C4-C9", "value_degrees": 119.7}
{"angle": "C4-C5-C6", "value_degrees": 119.5}
{"angle": "C5-C6-C7", "value_degrees": 121.7}
{"angle": "C6-C7-C8", "value_degrees": 118.7}
{"angle": "C6-C7-C15", "value_degrees": 119.3}
{"angle": "C8-C7-C15", "value_degrees": 121.9}
{"angle": "C7-C8-C9", "value_degrees": 119.9}
{"angle": "C7-C8-C10", "value_degrees": 122.4}

C[S@@](=O)CC(=O)OC(=O)CC(N)=O:

{"bond": "C1-S2", "length_angstrom": 1.792}
{"bond": "S2=O3", "length_angstrom": 1.484}
{"bond": "S2-C4", "length_angstrom": 1.830}
{"bond": "C4-C5", "length_angstrom": 1.496}
{"bond": "C5=O6", "length_angstrom": 1.192}
{"bond": "C5-O7", "length_angstrom": 1.381}
{"bond": "O7-C8", "length_angstrom": 1.389}
{"bond": "C8=O9", "length_angstrom": 1.193}
{"bond": "C8-C10", "length_angstrom": 1.495}
{"bond": "C10-C11", "length_angstrom": 1.533}
{"bond": "C11-N12", "length_angstrom": 1.345}
{"bond": "C11=O13", "length_angstrom": 1.216}

{"angle": "C1-S2-O3", "value_degrees": 106.7}
{"angle": "C1-S2-C4", "value_degrees": 98.1}
{"angle": "O3-S2-C4", "value_degrees": 107.5}
{"angle": "S2-C4-C5", "value_degrees": 111.7}
{"angle": "C4-C5-O6", "value_degrees": 125.5}
{"angle": "C4-C5-O7", "value_degrees": 111.0}
{"angle": "O6-C5-O7", "value_degrees": 123.5}
{"angle": "C5-O7-C8", "value_degrees": 118.1}
{"angle": "O7-C8-O9", "value_degrees": 122.5}
{"angle": "O7-C8-C10", "value_degrees": 110.3}
{"angle": "O9-C8-C10", "value_degrees": 127.1}
{"angle": "C8-C10-C11", "value_degrees": 117.1}
{"angle": "C10-C11-N12", "value_degrees": 117.9}
{"angle": "C10-C11-O13", "value_degrees": 118.3}

c1cnnc(O[C@@H]2N[C@@H]3CCCCCC[C@@H]3O2)c1:

{"bond": "C1:C2", "length_angstrom": 1.402}
{"bond": "C2:N3", "length_angstrom": 1.321}
{"bond": "N3:N4", "length_angstrom": 1.341}
{"bond": "N4:C5", "length_angstrom": 1.319}
{"bond": "C5-O6", "length_angstrom": 1.349}
{"bond": "O6-C7", "length_angstrom": 1.443}
{"bond": "C7-N8", "length_angstrom": 1.440}
{"bond": "N8-C9", "length_angstrom": 1.471}
{"bond": "C9-C10", "length_angstrom": 1.517}
{"bond": "C10-C11", "length_angstrom": 1.523}
{"bond": "C11-C12", "length_angstrom": 1.528}
{"bond": "C12-C13", "length_angstrom": 1.537}
{"bond": "C13-C14", "length_angstrom": 1.529}
{"bond": "C14-C15", "length_angstrom": 1.529}
{"bond": "C15-C16", "length_angstrom": 1.527}
{"bond": "C16-O17", "length_angstrom": 1.439}
{"bond": "C5:C18", "length_angstrom": 1.404}
{"bond": "C18:C1", "length_angstrom": 1.368}
{"bond": "O17-C7", "length_angstrom": 1.384}
{"bond": "C16-C9", "length_angstrom": 1.537}

{"angle": "C2-C1-C18", "value_degrees": 117.4}
{"angle": "C1-C2-N3", "value_degrees": 123.4}
{"angle": "C2-N3-N4", "value_degrees": 119.4}
{"angle": "N3-N4-C5", "value_degrees": 119.3}
{"angle": "N4-C5-O6", "value_degrees": 119.8}
{"angle": "N4-C5-C18", "value_degrees": 124.1}
{"angle": "O6-C5-C18", "value_degrees": 116.1}
{"angle": "C5-O6-C7", "value_degrees": 117.9}
{"angle": "O6-C7-N8", "value_degrees": 105.6}
{"angle": "O6-C7-O17", "value_degrees": 111.9}
{"angle": "N8-C7-O17", "value_degrees": 107.7}
{"angle": "C7-N8-C9", "value_degrees": 107.3}
{"angle": "N8-C9-C10", "value_degrees": 109.9}
{"angle": "N8-C9-C16", "value_degrees": 102.8}

c1cnnc(O[C@@H]2N[C@@H]3CCCCCC[C@H]3O2)c1:

{"bond": "C1:C2", "length_angstrom": 1.404}
{"bond": "C2:N3", "length_angstrom": 1.319}
{"bond": "N3:N4", "length_angstrom": 1.343}
{"bond": "N4:C5", "length_angstrom": 1.324}
{"bond": "C5-O6", "length_angstrom": 1.336}
{"bond": "O6-C7", "length_angstrom": 1.480}
{"bond": "C7-N8", "length_angstrom": 1.415}
{"bond": "N8-C9", "length_angstrom": 1.466}
{"bond": "C9-C10", "length_angstrom": 1.526}
{"bond": "C10-C11", "length_angstrom": 1.527}
{"bond": "C11-C12", "length_angstrom": 1.528}
{"bond": "C12-C13", "length_angstrom": 1.536}
{"bond": "C13-C14", "length_angstrom": 1.538}
{"bond": "C14-C15", "length_angstrom": 1.531}
{"bond": "C15-C16", "length_angstrom": 1.512}
{"bond": "C16-O17", "length_angstrom": 1.440}
{"bond": "C5:C18", "length_angstrom": 1.407}
{"bond": "C18:C1", "length_angstrom": 1.366}
{"bond": "O17-C7", "length_angstrom": 1.369}
{"bond": "C16-C9", "length_angstrom": 1.539}

{"angle": "C2-C1-C18", "value_degrees": 117.6}
{"angle": "C1-C2-N3", "value_degrees": 123.4}
{"angle": "C2-N3-N4", "value_degrees": 119.3}
{"angle": "N3-N4-C5", "value_degrees": 119.6}
{"angle": "N4-C5-O6", "value_degrees": 119.3}
{"angle": "N4-C5-C18", "value_degrees": 123.6}
{"angle": "O6-C5-C18", "value_degrees": 117.1}
{"angle": "C5-O6-C7", "value_degrees": 117.3}
{"angle": "O6-C7-N8", "value_degrees": 114.0}
{"angle": "O6-C7-O17", "value_degrees": 104.8}
{"angle": "N8-C7-O17", "value_degrees": 106.0}
{"angle": "C7-N8-C9", "value_degrees": 107.7}
{"angle": "N8-C9-C10", "value_degrees": 113.7}
{"angle": "N8-C9-C16", "value_degrees": 102.3}